Geometry, calculated (isolated molecules, Å, at the energy minimum)

37
C10H20N4O3
C 2.2361 -0.9981 0.1555
C 2.1124 2.5004 -3.1731
N -0.8368 -0.8317 2.7491
C -0.6410 0.1580 -0.8269
C -0.8505 1.5905 -1.2000
H 3.9656 -2.1029 0.6790
H -0.0487 -0.3213 -1.6068
O -1.9271 -0.5098 -0.7302
H -0.3534 -1.7114 2.6351
H 0.5520 -2.0856 0.5451
H -2.7570 -1.6915 3.1864
O 2.7073 0.0980 -0.1202
C 3.0667 -2.2534 0.0863
H 1.5898 2.6879 -4.1106
C -2.0008 -1.0160 3.6035
C -1.1691 -0.2867 1.4601
H -1.6808 -1.4129 4.5641
H -3.1372 -1.0671 0.7750
H -2.8216 1.6878 -0.8256
O -1.6152 -2.4384 0.5480
H 0.5926 0.8416 0.8359
N 0.9506 -1.1609 0.5517
H 3.3714 -2.4111 -0.9463
H 1.8261 1.2812 -1.5426
H -2.4686 -0.0477 3.7804
C 0.0781 2.2471 -1.9108
C -2.0758 -1.0968 0.5291
H 2.5381 -3.1330 0.4466
C 0.0311 -0.0405 0.5448
H -2.1162 -2.9237 -0.1118
H -1.6589 0.6789 1.6010
H 2.3694 3.4681 -2.7256
H 3.0353 1.9738 -3.4033
N -1.9815 2.2088 -0.6143
H -0.0884 3.2850 -2.1898
H -2.0880 3.1627 -0.9272
N 1.2940 1.6707 -2.3116
SMILES: CN/C=C(/N)[C@@H]1O[C@@H](O)[C@@H](NC)[C@H]1NC(C)=O

37
C13H20N4
H -1.6923 3.9065 1.0661
H 2.1008 1.7169 -3.3810
C 0.5801 1.2097 -1.2615
H 0.8352 -1.6397 -1.7141
H -2.1766 0.9717 1.8582
N 0.3040 0.3400 2.0543
H 2.3273 3.1157 -2.3222
C -2.4883 1.2852 0.8634
N 0.6580 -3.6834 0.9756
H 1.6416 -3.8257 -0.8975
C 0.1431 -0.0473 0.7758
C -0.0188 -1.8349 -1.0626
H -0.0688 3.7274 0.3841
H 0.4565 -5.0916 -0.5311
H -1.2272 -3.4472 -0.7573
H 1.4171 0.5452 -1.4412
H -3.3309 1.9689 0.9681
C 0.8019 -1.9357 2.6358
H -2.8306 0.4050 0.3177
C 0.6678 -4.0283 -0.4388
C -0.1929 1.0373 -0.1750
H 1.0553 -2.6522 3.4058
H 0.7651 -0.2604 3.9629
H 1.3280 3.2454 -3.7819
C 1.6084 2.5916 -2.9596
C 0.6011 -2.3470 1.3167
C 0.2645 -1.3797 0.3553
N 0.4130 2.1701 -2.2516
H 1.1908 -4.2703 1.5950
H -1.7408 2.3153 -0.8294
H -0.1661 2.9430 -1.9666
C 0.6330 -0.5991 2.9425
H -0.4812 2.8964 1.8819
C -1.3407 1.9778 0.1332
H -0.8532 -1.2698 -1.4746
N -0.3158 -3.2639 -1.1601
C -0.8685 3.2070 0.9135
SMILES: CN/C=C(/c1nccc2c1CNCN2)C(C)C

37
C13H20N4
C -1.0623 -0.5530 -0.3451
H 2.7683 1.3774 2.4088
H -3.7652 -1.7612 -1.7456
H 0.2463 -1.4202 2.3482
C 1.5817 2.8518 -2.0139
C 0.3083 -0.8336 -0.3009
C -1.3304 -2.6214 -1.5442
H -3.3212 -0.0923 1.2561
C -1.6692 0.6605 0.3286
H -1.4548 1.5640 -0.2450
H 0.6395 0.1377 3.0877
N 0.8562 -1.9514 -0.8082
H 3.6874 -0.0614 2.8309
C 1.0655 -0.7816 2.6805
H -3.5144 0.7876 -1.4952
C 1.2620 0.1025 0.3493
H 2.4507 -1.4030 1.1817
C 2.0207 -0.4590 1.5297
H 2.4396 2.3890 -2.5116
H 1.9509 3.6418 -1.3622
H -1.2100 0.8051 1.3057
H 1.5899 -1.2977 3.4854
C 0.0336 -2.8092 -1.4153
N 0.7983 1.9146 -1.2256
N -3.2670 -1.2651 -1.0253
H 0.4950 -3.6997 -1.8242
C 1.4587 1.3367 -0.1409
H 3.8640 0.6505 1.2262
H 2.1766 1.9991 0.3260
C 3.1512 0.4318 2.0206
H 0.3356 1.2234 -1.7991
C -3.7426 0.0733 -0.6966
N -3.1187 0.5577 0.5062
H -1.9439 -3.3593 -2.0442
C -1.9033 -1.4739 -0.9933
H -4.8219 0.0279 -0.5687
H 0.9449 3.3106 -2.7666
SMILES: CN/C=C(\c1nccc2c1CNCN2)C(C)C